Bond strengths, calculated (gas phase, 298.15 K, from a machine-learned potential, ±0.5 kcal/mol):

c1ncc2n[nH]cc2n1

| bond | radicals formed | bond dissociation enthalpy (kcal/mol) |
| --- | --- | --- |
| C-H | [c]1ncc2n[nH]cc2n1 + [H] | 109.3 |
| C-H | [c]1ncnc2c[nH]nc12 + [H] | 105.3 |
| N-H | C1=c2ncncc2=N[N]1 + [H] | 99.2 |
| C-H | [c]1[nH]nc2cncnc12 + [H] | 121.1 |

COc1cc(C(F)(F)F)no1

| bond | radicals formed | bond dissociation enthalpy (kcal/mol) |
| --- | --- | --- |
| C-O | [CH3] + [O]c1cc(C(F)(F)F)no1 | 57.7 |
| C-O | C[O] + FC(F)(F)c1c[c]on1 | 110.6 |
| C-C | COc1c[c]no1 + F[C](F)F | 109.5 |
| C-F | COc1cc([C](F)F)no1 + [F] | 120.0 |
| C-H | [CH2]Oc1cc(C(F)(F)F)no1 + [H] | 100.2 |
| C-H | COc1[c]c(C(F)(F)F)no1 + [H] | 123.2 |